Effects of one substituent (calculated, gas phase, 298.15 K, from a machine-learned potential, ±0.5 kcal/mol)

Bond dissociation enthalpy

{"substituent": "dimethylamino", "molecule": "CN(C)c1cc(C(=O)O)on1", "product": "CN(C)c1[c]c(C(=O)O)on1 + [H]", "bond_dissociation_enthalpy_kcal_per_mol": 121.3}
{"substituent": "tert-butyl", "molecule": "CC(C)(C)c1cc(C(=O)O)on1", "product": "CC(C)(C)c1[c]c(C(=O)O)on1 + [H]", "bond_dissociation_enthalpy_kcal_per_mol": 121.6}
{"substituent": "phenyl", "molecule": "O=C(O)c1cc(-c2ccccc2)no1", "product": "O=C(O)c1[c]c(-c2ccccc2)no1 + [H]", "bond_dissociation_enthalpy_kcal_per_mol": 121.8}
{"substituent": "cyclopropyl", "molecule": "O=C(O)c1cc(C2CC2)no1", "product": "O=C(O)c1[c]c(C2CC2)no1 + [H]", "bond_dissociation_enthalpy_kcal_per_mol": 121.8}
{"substituent": "isopropyl", "molecule": "CC(C)c1cc(C(=O)O)on1", "product": "CC(C)c1[c]c(C(=O)O)on1 + [H]", "bond_dissociation_enthalpy_kcal_per_mol": 121.8}
{"substituent": "ethyl", "molecule": "CCc1cc(C(=O)O)on1", "product": "CCc1[c]c(C(=O)O)on1 + [H]", "bond_dissociation_enthalpy_kcal_per_mol": 122.0}
{"substituent": "methyl", "molecule": "Cc1cc(C(=O)O)on1", "product": "Cc1[c]c(C(=O)O)on1 + [H]", "bond_dissociation_enthalpy_kcal_per_mol": 122.1}
{"substituent": "vinyl", "molecule": "C=Cc1cc(C(=O)O)on1", "product": "C=Cc1[c]c(C(=O)O)on1 + [H]", "bond_dissociation_enthalpy_kcal_per_mol": 122.1}
{"substituent": "amino", "molecule": "Nc1cc(C(=O)O)on1", "product": "Nc1[c]c(C(=O)O)on1 + [H]", "bond_dissociation_enthalpy_kcal_per_mol": 122.2}
{"substituent": "benzyl", "molecule": "O=C(O)c1cc(Cc2ccccc2)no1", "product": "O=C(O)c1[c]c(Cc2ccccc2)no1 + [H]", "bond_dissociation_enthalpy_kcal_per_mol": 122.5}
{"substituent": "acetoxy", "molecule": "CC(=O)Oc1cc(C(=O)O)on1", "product": "CC(=O)Oc1[c]c(C(=O)O)on1 + [H]", "bond_dissociation_enthalpy_kcal_per_mol": 122.5}
{"substituent": "hydroxymethyl", "molecule": "O=C(O)c1cc(CO)no1", "product": "O=C(O)c1[c]c(CO)no1 + [H]", "bond_dissociation_enthalpy_kcal_per_mol": 122.6}
{"substituent": "H", "molecule": "O=C(O)c1ccno1", "product": "O=C(O)c1[c]cno1 + [H]", "bond_dissociation_enthalpy_kcal_per_mol": 122.6}
{"substituent": "methylthio", "molecule": "CSc1cc(C(=O)O)on1", "product": "CSc1[c]c(C(=O)O)on1 + [H]", "bond_dissociation_enthalpy_kcal_per_mol": 122.8}
{"substituent": "aminomethyl", "molecule": "NCc1cc(C(=O)O)on1", "product": "NCc1[c]c(C(=O)O)on1 + [H]", "bond_dissociation_enthalpy_kcal_per_mol": 122.9}
{"substituent": "mercapto", "molecule": "O=C(O)c1cc(S)no1", "product": "O=C(O)c1[c]c(S)no1 + [H]", "bond_dissociation_enthalpy_kcal_per_mol": 122.9}
{"substituent": "acetamido", "molecule": "CC(=O)Nc1cc(C(=O)O)on1", "product": "CC(=O)Nc1[c]c(C(=O)O)on1 + [H]", "bond_dissociation_enthalpy_kcal_per_mol": 123.0}
{"substituent": "methoxy", "molecule": "COc1cc(C(=O)O)on1", "product": "COc1[c]c(C(=O)O)on1 + [H]", "bond_dissociation_enthalpy_kcal_per_mol": 123.0}
{"substituent": "ethynyl", "molecule": "C#Cc1cc(C(=O)O)on1", "product": "C#Cc1[c]c(C(=O)O)on1 + [H]", "bond_dissociation_enthalpy_kcal_per_mol": 123.3}
{"substituent": "hydroxy", "molecule": "O=C(O)c1cc(O)no1", "product": "O=C(O)c1[c]c(O)no1 + [H]", "bond_dissociation_enthalpy_kcal_per_mol": 123.5}
{"substituent": "trifluoromethyl", "molecule": "O=C(O)c1cc(C(F)(F)F)no1", "product": "O=C(O)c1[c]c(C(F)(F)F)no1 + [H]", "bond_dissociation_enthalpy_kcal_per_mol": 123.6}
{"substituent": "bromo", "molecule": "O=C(O)c1cc(Br)no1", "product": "O=C(O)c1[c]c(Br)no1 + [H]", "bond_dissociation_enthalpy_kcal_per_mol": 123.7}
{"substituent": "chloro", "molecule": "O=C(O)c1cc(Cl)no1", "product": "O=C(O)c1[c]c(Cl)no1 + [H]", "bond_dissociation_enthalpy_kcal_per_mol": 123.8}
{"substituent": "acetyl", "molecule": "CC(=O)c1cc(C(=O)O)on1", "product": "CC(=O)c1[c]c(C(=O)O)on1 + [H]", "bond_dissociation_enthalpy_kcal_per_mol": 123.9}
{"substituent": "methoxycarbonyl", "molecule": "COC(=O)c1cc(C(=O)O)on1", "product": "COC(=O)c1[c]c(C(=O)O)on1 + [H]", "bond_dissociation_enthalpy_kcal_per_mol": 123.9}
{"substituent": "formyl", "molecule": "O=Cc1cc(C(=O)O)on1", "product": "O=Cc1[c]c(C(=O)O)on1 + [H]", "bond_dissociation_enthalpy_kcal_per_mol": 123.9}
{"substituent": "carboxy", "molecule": "O=C(O)c1cc(C(=O)O)on1", "product": "O=C(O)c1[c]c(C(=O)O)on1 + [H]", "bond_dissociation_enthalpy_kcal_per_mol": 124.0}
{"substituent": "fluoro", "molecule": "O=C(O)c1cc(F)no1", "product": "O=C(O)c1[c]c(F)no1 + [H]", "bond_dissociation_enthalpy_kcal_per_mol": 124.1}
{"substituent": "cyano", "molecule": "N#Cc1cc(C(=O)O)on1", "product": "N#Cc1[c]c(C(=O)O)on1 + [H]", "bond_dissociation_enthalpy_kcal_per_mol": 124.1}
{"substituent": "carbamoyl", "molecule": "NC(=O)c1cc(C(=O)O)on1", "product": "NC(=O)c1[c]c(C(=O)O)on1 + [H]", "bond_dissociation_enthalpy_kcal_per_mol": 124.2}
{"substituent": "methylsulfonyl", "molecule": "CS(=O)(=O)c1cc(C(=O)O)on1", "product": "CS(=O)(=O)c1[c]c(C(=O)O)on1 + [H]", "bond_dissociation_enthalpy_kcal_per_mol": 124.4}
{"substituent": "nitro", "molecule": "O=C(O)c1cc([N+](=O)[O-])no1", "product": "O=C(O)c1[c]c([N+](=O)[O-])no1 + [H]", "bond_dissociation_enthalpy_kcal_per_mol": 125.0}

{"substituent": "amino", "molecule": "CN(CN)C(=O)CC(N)=O", "product": "[CH2]N(CN)C(=O)CC(N)=O + [H]", "bond_dissociation_enthalpy_kcal_per_mol": 92.5}
{"substituent": "acetamido", "molecule": "CC(=O)NCN(C)C(=O)CC(N)=O", "product": "[CH2]N(CNC(C)=O)C(=O)CC(N)=O + [H]", "bond_dissociation_enthalpy_kcal_per_mol": 92.5}
{"substituent": "methyl", "molecule": "CCN(C)C(=O)CC(N)=O", "product": "[CH2]N(CC)C(=O)CC(N)=O + [H]", "bond_dissociation_enthalpy_kcal_per_mol": 92.7}
{"substituent": "H", "molecule": "CN(C)C(=O)CC(N)=O", "product": "[CH2]N(C)C(=O)CC(N)=O + [H]", "bond_dissociation_enthalpy_kcal_per_mol": 92.7}
{"substituent": "ethyl", "molecule": "CCCN(C)C(=O)CC(N)=O", "product": "[CH2]N(CCC)C(=O)CC(N)=O + [H]", "bond_dissociation_enthalpy_kcal_per_mol": 92.7}
{"substituent": "benzyl", "molecule": "CN(CCc1ccccc1)C(=O)CC(N)=O", "product": "[CH2]N(CCc1ccccc1)C(=O)CC(N)=O + [H]", "bond_dissociation_enthalpy_kcal_per_mol": 92.8}
{"substituent": "cyclopropyl", "molecule": "CN(CC1CC1)C(=O)CC(N)=O", "product": "[CH2]N(CC1CC1)C(=O)CC(N)=O + [H]", "bond_dissociation_enthalpy_kcal_per_mol": 92.8}
{"substituent": "tert-butyl", "molecule": "CN(CC(C)(C)C)C(=O)CC(N)=O", "product": "[CH2]N(CC(C)(C)C)C(=O)CC(N)=O + [H]", "bond_dissociation_enthalpy_kcal_per_mol": 92.9}
{"substituent": "isopropyl", "molecule": "CC(C)CN(C)C(=O)CC(N)=O", "product": "[CH2]N(CC(C)C)C(=O)CC(N)=O + [H]", "bond_dissociation_enthalpy_kcal_per_mol": 93.3}
{"substituent": "phenyl", "molecule": "CN(Cc1ccccc1)C(=O)CC(N)=O", "product": "[CH2]N(Cc1ccccc1)C(=O)CC(N)=O + [H]", "bond_dissociation_enthalpy_kcal_per_mol": 93.6}
{"substituent": "hydroxymethyl", "molecule": "CN(CCO)C(=O)CC(N)=O", "product": "[CH2]N(CCO)C(=O)CC(N)=O + [H]", "bond_dissociation_enthalpy_kcal_per_mol": 93.6}
{"substituent": "acetyl", "molecule": "CC(=O)CN(C)C(=O)CC(N)=O", "product": "[CH2]N(CC(C)=O)C(=O)CC(N)=O + [H]", "bond_dissociation_enthalpy_kcal_per_mol": 93.7}
{"substituent": "methoxycarbonyl", "molecule": "COC(=O)CN(C)C(=O)CC(N)=O", "product": "[CH2]N(CC(=O)OC)C(=O)CC(N)=O + [H]", "bond_dissociation_enthalpy_kcal_per_mol": 93.8}
{"substituent": "acetoxy", "molecule": "CC(=O)OCN(C)C(=O)CC(N)=O", "product": "[CH2]N(COC(C)=O)C(=O)CC(N)=O + [H]", "bond_dissociation_enthalpy_kcal_per_mol": 93.8}
{"substituent": "aminomethyl", "molecule": "CN(CCN)C(=O)CC(N)=O", "product": "[CH2]N(CCN)C(=O)CC(N)=O + [H]", "bond_dissociation_enthalpy_kcal_per_mol": 94.0}
{"substituent": "formyl", "molecule": "CN(CC=O)C(=O)CC(N)=O", "product": "[CH2]N(CC=O)C(=O)CC(N)=O + [H]", "bond_dissociation_enthalpy_kcal_per_mol": 94.1}
{"substituent": "carbamoyl", "molecule": "CN(CC(N)=O)C(=O)CC(N)=O", "product": "[CH2]N(CC(N)=O)C(=O)CC(N)=O + [H]", "bond_dissociation_enthalpy_kcal_per_mol": 94.1}
{"substituent": "vinyl", "molecule": "C=CCN(C)C(=O)CC(N)=O", "product": "[CH2]N(CC=C)C(=O)CC(N)=O + [H]", "bond_dissociation_enthalpy_kcal_per_mol": 94.1}
{"substituent": "ethynyl", "molecule": "C#CCN(C)C(=O)CC(N)=O", "product": "C#CCN([CH2])C(=O)CC(N)=O + [H]", "bond_dissociation_enthalpy_kcal_per_mol": 94.1}
{"substituent": "mercapto", "molecule": "CN(CS)C(=O)CC(N)=O", "product": "[CH2]N(CS)C(=O)CC(N)=O + [H]", "bond_dissociation_enthalpy_kcal_per_mol": 94.2}
{"substituent": "dimethylamino", "molecule": "CN(C)CN(C)C(=O)CC(N)=O", "product": "[CH2]N(CN(C)C)C(=O)CC(N)=O + [H]", "bond_dissociation_enthalpy_kcal_per_mol": 94.3}
{"substituent": "carboxy", "molecule": "CN(CC(=O)O)C(=O)CC(N)=O", "product": "[CH2]N(CC(=O)O)C(=O)CC(N)=O + [H]", "bond_dissociation_enthalpy_kcal_per_mol": 94.4}
{"substituent": "methylthio", "molecule": "CSCN(C)C(=O)CC(N)=O", "product": "[CH2]N(CSC)C(=O)CC(N)=O + [H]", "bond_dissociation_enthalpy_kcal_per_mol": 94.4}
{"substituent": "hydroxy", "molecule": "CN(CO)C(=O)CC(N)=O", "product": "[CH2]N(CO)C(=O)CC(N)=O + [H]", "bond_dissociation_enthalpy_kcal_per_mol": 94.5}
{"substituent": "cyano", "molecule": "CN(CC#N)C(=O)CC(N)=O", "product": "[CH2]N(CC#N)C(=O)CC(N)=O + [H]", "bond_dissociation_enthalpy_kcal_per_mol": 94.6}
{"substituent": "trifluoromethyl", "molecule": "CN(CC(F)(F)F)C(=O)CC(N)=O", "product": "[CH2]N(CC(F)(F)F)C(=O)CC(N)=O + [H]", "bond_dissociation_enthalpy_kcal_per_mol": 94.7}
{"substituent": "methylsulfonyl", "molecule": "CN(CS(C)(=O)=O)C(=O)CC(N)=O", "product": "[CH2]N(CS(C)(=O)=O)C(=O)CC(N)=O + [H]", "bond_dissociation_enthalpy_kcal_per_mol": 95.0}
{"substituent": "methoxy", "molecule": "COCN(C)C(=O)CC(N)=O", "product": "[CH2]N(COC)C(=O)CC(N)=O + [H]", "bond_dissociation_enthalpy_kcal_per_mol": 95.1}
{"substituent": "chloro", "molecule": "CN(CCl)C(=O)CC(N)=O", "product": "[CH2]N(CCl)C(=O)CC(N)=O + [H]", "bond_dissociation_enthalpy_kcal_per_mol": 95.4}
{"substituent": "nitro", "molecule": "CN(C[N+](=O)[O-])C(=O)CC(N)=O", "product": "[CH2]N(C[N+](=O)[O-])C(=O)CC(N)=O + [H]", "bond_dissociation_enthalpy_kcal_per_mol": 95.6}
{"substituent": "fluoro", "molecule": "CN(CF)C(=O)CC(N)=O", "product": "[CH2]N(CF)C(=O)CC(N)=O + [H]", "bond_dissociation_enthalpy_kcal_per_mol": 96.0}
{"substituent": "bromo", "molecule": "CN(CBr)C(=O)CC(N)=O", "product": "[CH2]N(CBr)C(=O)CC(N)=O + [H]", "bond_dissociation_enthalpy_kcal_per_mol": 96.1}

Deprotonation enthalpy

{"substituent": "nitro", "molecule": "CP(C)CC(=O)C(=O)C[N+](=O)[O-]", "product": "CP(C)CC(=O)C(=O)[CH-][N+](=O)[O-]", "deprotonation_enthalpy_kcal_per_mol": 322.7}
{"substituent": "mercapto", "molecule": "CP(C)CC(=O)C(=O)CS", "product": "CP(C)CC(=O)C(=O)[CH-]S", "deprotonation_enthalpy_kcal_per_mol": 337.5}
{"substituent": "trifluoromethoxy", "molecule": "CP(C)CC(=O)C(=O)COC(F)(F)F", "product": "CP(C)CC(=O)C(=O)[CH-]OC(F)(F)F", "deprotonation_enthalpy_kcal_per_mol": 337.7}
{"substituent": "chloromethyl", "molecule": "CP(C)CC(=O)C(=O)CCCl", "product": "CP(C)CC(=O)C(=O)[CH-]CCl", "deprotonation_enthalpy_kcal_per_mol": 337.8}
{"substituent": "cyclopropyl", "molecule": "CP(C)CC(=O)C(=O)CC1CC1", "product": "CP(C)CC(=O)C(=O)[CH-]C1CC1", "deprotonation_enthalpy_kcal_per_mol": 348.8}
{"substituent": "H", "molecule": "CC(=O)C(=O)CP(C)C", "product": "[CH2-]C(=O)C(=O)CP(C)C", "deprotonation_enthalpy_kcal_per_mol": 351.6}